Bond strengths (computed, gas phase, 298.15 K, machine-learned potential, ±0.02 eV)

**C=C(C)C1CN1CC**

bond	radicals formed	bond dissociation enthalpy (eV)
C-H	[CH]=C(C)C1CN1CC + [H]	4.884
C-C	C=[C]C + CCN1[CH]C1	4.568
C-H	C=C(C)C1[CH]N1CC + [H]	4.554
C-H	[CH2]CN1CC1C(=C)C + [H]	4.432
C-C	C=[C]C1CN1CC + [CH3]	4.336
C-H	C=C(C)[C]1CN1CC + [H]	4.113
C-H	C=C(C)C1CN1[CH]C + [H]	4.106
C-H	[CH2]C(=C)C1CN1CC + [H]	3.821
C-C	[CH2]N1CC1C(=C)C + [CH3]	3.741
C-N	C=C(C)C1C[N]1 + [CH2]C	3.484

**C=C(C)C1CN1S(C)=O**

bond	radicals formed	bond dissociation enthalpy (eV)
C-H	[CH]=C(C)C1CN1S(C)=O + [H]	4.900
C-C	C=[C]C + CS(=O)N1[CH]C1	4.625
C-H	C=C(C)C1[CH]N1S(C)=O + [H]	4.616
C-H	[CH2]S(=O)N1CC1C(=C)C + [H]	4.480
C-C	C=[C]C1CN1S(C)=O + [CH3]	4.342
C-H	C=C(C)[C]1CN1S(C)=O + [H]	4.156
C-H	[CH2]C(=C)C1CN1S(C)=O + [H]	3.833
C-S	C=C(C)C1CN1[S]=O + [CH3]	2.444
N-S	C=C(C)C1C[N]1 + C[S]=O	2.331

**C=C(C)N1CC1F**

bond	radicals formed	bond dissociation enthalpy (eV)
C-F	C=C(C)N1[CH]C1 + [F]	5.213
C-H	[CH]=C(C)N1CC1F + [H]	4.950
C-H	C=C(C)N1C[C]1F + [H]	4.636
C-H	C=C(C)N1[CH]C1F + [H]	4.515
C-C	C=[C]N1CC1F + [CH3]	4.358
C-N	C=[C]C + FC1C[N]1	4.162
C-H	[CH2]C(=C)N1CC1F + [H]	3.901